Calculated reaction enthalpies from bond strengths (gas phase, 298.15 K, bond dissociation enthalpies in kJ/mol, from a machine-learned potential, ±2 kJ/mol)

ON=Cc1ncco1 + C (methane) → Cc1ncco1 + C=NO: ΔH 16.3 kJ/mol
  broken: C-C in ON=Cc1ncco1 494.7, C-H in C (methane) 438.0
  formed: C-C in Cc1ncco1 476.0, C-H in C=NO 440.4